# Computed reaction enthalpies from bond strengths (gas phase, 298.15 K, bond dissociation enthalpies in kcal/mol, ±0.5 kcal/mol)

FCc1cc(-c2cccs2)no1 + hydrogen, [H][H] -> hydrogen fluoride, F + Cc1cc(-c2cccs2)no1; broken F-C in FCc1cc(-c2cccs2)no1 96.7, H-H in hydrogen, [H][H] 104.1; formed F-H in hydrogen fluoride, F 136.3, C-H in Cc1cc(-c2cccs2)no1 90.5; ΔH 200.8 - 226.8 = -26.0 kcal/mol

CCc1cocc1S + chlorine, ClCl -> chloroethane, CCCl + Sc1cocc1Cl; broken C-C in CCc1cocc1S 109.7, Cl-Cl in chlorine, ClCl 57.8; formed C-Cl in chloroethane, CCCl 84.7, C-Cl in Sc1cocc1Cl 101.5; ΔH 167.5 - 186.2 = -18.7 kcal/mol